Computed conformers (gas phase, atoms numbered as in the SMILES, hydrogens last, from a machine-learned potential, ±0.4 kJ/mol)

O=C(N[C@]12CCCN[C@H]1CCC2)c1nccc2c1CCCCC2:

| conformer | shape | energy above the lowest (kJ/mol) |
| --- | --- | --- |
| 1 | O1-C2-N3-C4 -9°; C2-N3-C4-C5 -62°; O1-C2-C13-N14 160°; N3 on C4 axial; C12 on C4 equatorial; C10 on C9 axial; hydrogen bond N3-H···N14 2.09 Å | 0.0 |
| 2 | O1-C2-N3-C4 -4°; C2-N3-C4-C5 -180°; O1-C2-C13-N14 160°; N3 on C4 axial; C12 on C4 equatorial; C10 on C9 axial; hydrogen bond N3-H···N14 2.09 Å | 0.7 |
| 3 | O1-C2-N3-C4 6°; C2-N3-C4-C5 -67°; O1-C2-C13-N14 -160°; N3 on C4 axial; C12 on C4 equatorial; C10 on C9 axial; hydrogen bond N3-H···N14 2.08 Å | 3.7 |
| 4 | O1-C2-N3-C4 6°; C2-N3-C4-C5 -179°; O1-C2-C13-N14 -155° | 9.8 |
| 5 | O1-C2-N3-C4 4°; C2-N3-C4-C5 -67°; O1-C2-C13-N14 -160°; hydrogen bond N3-H···N14 2.10 Å | 9.8 |

O=C(N[C@]12CCCN[C@@H]1CCC2)c1nccc2c1CCCCC2:

| conformer | shape | energy above the lowest (kJ/mol) |
| --- | --- | --- |
| 1 | O1-C2-N3-C4 -3°; C2-N3-C4-C5 -70°; O1-C2-C13-N14 -165°; N3 on C4 axial; C12 on C4 equatorial; C10 on C9 equatorial | 0.0 |
| 2 | O1-C2-N3-C4 -3°; C2-N3-C4-C5 -70°; O1-C2-C13-N14 -171°; N3 on C4 axial; C12 on C4 equatorial; C10 on C9 equatorial | 0.2 |
| 3 | O1-C2-N3-C4 4°; C2-N3-C4-C5 -67°; O1-C2-C13-N14 -165°; N3 on C4 axial; C12 on C4 equatorial; C10 on C9 equatorial; hydrogen bond N3-H···N14 2.07 Å | 8.3 |
| 4 | O1-C2-N3-C4 -2°; C2-N3-C4-C5 -66°; O1-C2-C13-N14 180° | 21.4 |